# Electron affinities of radicals, computed (isolated molecules, 298.15 K, machine-learned potential, ±0.02 eV)

radical: anion; electron affinity (eV)
COC(=O)C1CCN([S])C1: COC(=O)C1CCN([S-])C1; 1.452
C#CC[N]OC(C)=O: C#CC[N-]OC(C)=O; 1.584
COC(=O)[C]1CCN(S)C1: COC(=O)[C-]1CCN(S)C1; 1.690
CC(=O)NCNC(=O)[CH]C(C)(C)C: CC(=O)NCNC(=O)[CH-]C(C)(C)C; 1.919
[CH2]C(=O)NCNC(=O)CC(C)(C)C: [CH2-]C(=O)NCNC(=O)CC(C)(C)C; 1.996
[CH2]C(=O)C1=CCCC1Br: [CH2-]C(=O)C1=CCCC1Br; 2.157
C#CCNOC([CH2])=O: C#CCNOC([CH2-])=O; 2.189
NC1COC(C[O])C1: NC1COC(C[O-])C1; 2.334
CCN=C[CH]C#N: CCN=C[CH-]C#N; 2.358
COC(=O)CC(F)C[O]: COC(=O)CC(F)C[O-]; 2.380
COC(=O)[CH]C(F)CO: COC(=O)[CH-]C(F)CO; 2.430
O=C[CH]C(O)CC=O: O=C[CH-]C(O)CC=O; 2.517
Cc1cccc([S])c1Br: Cc1cccc([S-])c1Br; 2.592
[O]C(CC=O)CC=O: O=CCC([O-])CC=O; 2.798
CC(=O)[N]CNC(=O)CC(C)(C)C: CC(=O)[N-]CNC(=O)CC(C)(C)C; 3.175
CC(=O)NC[N]C(=O)CC(C)(C)C: CC(=O)NC[N-]C(=O)CC(C)(C)C; 3.213
[C]#CCNOC(C)=O: [C-]#CCNOC(C)=O; 3.288